# Computed vibrations of O=C(O)CCc1cccc(CC(=O)O)c1, C11H12O4 (gas phase, harmonic)

Harmonic vibrations (cm^-1): 9, 19, 33, 36, 81, 87, 138, 178, 239, 274, 304, 382, 430, 441, 474, 492, 512, 545, 585, 603, 622, 643, 675, 715, 722, 783, 814, 819, 887, 906, 920, 939, 956, 967, 1000, 1008, 1019, 1053, 1110, 1136, 1158, 1179, 1194, 1212, 1237, 1245, 1267, 1318, 1320, 1336, 1348, 1377, 1385, 1426, 1470, 1483, 1485, 1491, 1527, 1638, 1657, 1815, 1819, 3047, 3060, 3082, 3104, 3118, 3145, 3157, 3180, 3192, 3205, 3769, 3771
Zero-point energy: 135.5 kcal/mol
Entropy at 298.15 K (vibrations below 60 cm^-1 counted as 60): 502.5 J/(mol K)
Rotational constants (GHz): 0.960, 0.327, 0.291